## Deprotonation enthalpies (computed, gas phase, 298.15 K, ±0.019 eV)

### CN(C=C[SiH3])CN

{"ion_formed": "CN(C=C[SiH3])C[NH-]", "atom": "N", "deprotonation_enthalpy_ev": 16.387}

### C=CC1NCCO1

{"ion_formed": "C=CC1[N-]CCO1", "atom": "N", "deprotonation_enthalpy_ev": 16.431}

### Oc1nc(Br)cs1

{"ion_formed": "[O-]c1nc(Br)cs1", "atom": "O", "deprotonation_enthalpy_ev": 14.053}

### CC(C)CCCC=O

{"ion_formed": "CC(C)CC[CH-]C=O", "atom": "C", "deprotonation_enthalpy_ev": 15.745}

### NC(C[N+](=O)[O-])C(F)F

{"ion_formed": "NC([CH-][N+](=O)[O-])C(F)F", "atom": "C", "deprotonation_enthalpy_ev": 14.915}
{"ion_formed": "[NH-]C(C[N+](=O)[O-])C(F)F", "atom": "N", "deprotonation_enthalpy_ev": 16.105}

### COC(=O)C(Br)CO

{"ion_formed": "COC(=O)[C-](Br)CO", "atom": "C", "deprotonation_enthalpy_ev": 15.455}
{"ion_formed": "COC(=O)C(Br)C[O-]", "atom": "O", "deprotonation_enthalpy_ev": 15.636}

### NCNC(=O)CBr

{"ion_formed": "NC[N-]C(=O)CBr", "atom": "N", "deprotonation_enthalpy_ev": 15.169}
{"ion_formed": "NCNC(=O)[CH-]Br", "atom": "C", "deprotonation_enthalpy_ev": 15.724}
{"ion_formed": "[NH-]CNC(=O)CBr", "atom": "N", "deprotonation_enthalpy_ev": 16.396}